**Bonds broken and formed (computed, gas phase, 298.15 K, bond dissociation enthalpies in kJ/mol, ±2 kJ/mol)**

CCNC(=O)OCC + S -> CCS + CCNC(=O)O
Broken: C-O in CCNC(=O)OCC 374, S-H in S 380
Formed: C-S in CCS 311, O-H in CCNC(=O)O 461
ΔH = 754 - 772 = -18 kJ/mol

CCNC(=O)OCC#N + OO -> N#CCOC(=O)NCO + CO
Broken: C-C in CCNC(=O)OCC#N 355, O-O in OO 210
Formed: C-O in N#CCOC(=O)NCO 391, C-O in CO 384
ΔH = 565 - 775 = -210 kJ/mol

CCOC(=O)NC + Br -> CBr + CNC(=O)OC
Broken: C-C in CCOC(=O)NC 376, Br-H in Br 365
Formed: C-Br in CBr 294, C-H in CNC(=O)OC 414
ΔH = 741 - 708 = 33 kJ/mol

CCOC(=O)NCCN + [H][H] -> CCN + CCOC(N)=O
Broken: C-N in CCOC(=O)NCCN 409, H-H in [H][H] 435
Formed: C-H in CCN 426, N-H in CCOC(N)=O 472
ΔH = 844 - 898 = -54 kJ/mol